Electron affinities of radicals (calculated, isolated molecules, 298.15 K, from a machine-learned potential, ±0.5 kcal/mol):

| radical | anion | electron affinity (kcal/mol) |
| --- | --- | --- |
| CS(=O)(=O)[CH]N=CCS | CS(=O)(=O)[CH-]N=CCS | 55.4 |
| [CH2]S(=O)(=O)CN=CCS | [CH2-]S(=O)(=O)CN=CCS | 56.4 |
| CS(=O)(=O)CN=CC[S] | CS(=O)(=O)CN=CC[S-] | 65.4 |